Computed conformers (gas phase, atoms numbered as in the SMILES, hydrogens last, ±0.4 kJ/mol)

CO[C@H]1[C@H]([C@H](CO)NN)SCN[C@@H]1C(C)(C)C:

| conformer | shape | ΔE (kJ/mol) |
| --- | --- | --- |
| 1 | C1-O2-C3-C4 118°; C3-C4-C5-C6 -176°; C4-C5-C6-O7 -54°; C5-C6-O7-H26 -44°; C4-C5-N8-N9 51°; O2 on C3 equatorial; C5 on C4 equatorial; C14 on C13 equatorial; hydrogen bond N8-H···O2 2.25 Å | 0.0 |
| 2 | C1-O2-C3-C4 -54°; C3-C4-C5-C6 -93°; C4-C5-C6-O7 56°; C5-C6-O7-H26 -78°; C4-C5-N8-N9 -169°; O2 on C3 equatorial; C5 on C4 equatorial; C14 on C13 equatorial | 3.6 |
| 3 | C1-O2-C3-C4 82°; C3-C4-C5-C6 61°; C4-C5-C6-O7 62°; C5-C6-O7-H26 69°; C4-C5-N8-N9 69°; hydrogen bond N9-H···N12 2.18 Å | 9.3 |
| 4 | C1-O2-C3-C4 118°; C3-C4-C5-C6 73°; C4-C5-C6-O7 28°; C5-C6-O7-H26 -73°; C4-C5-N8-N9 -89°; O2 on C3 equatorial; C5 on C4 equatorial; C14 on C13 equatorial; hydrogen bond O7-H···O2 2.04 Å | 9.9 |
| 5 | C1-O2-C3-C4 -60°; C3-C4-C5-C6 -72°; C4-C5-C6-O7 62°; C5-C6-O7-H26 49°; C4-C5-N8-N9 70°; O2 on C3 equatorial; C5 on C4 equatorial; C14 on C13 equatorial | 11.8 |

CO[C@H]1[C@H]([C@@H](CO)NN)SCN[C@@H]1C(C)(C)C:

| conformer | shape | ΔE (kJ/mol) |
| --- | --- | --- |
| 1 | C1-O2-C3-C4 79°; C3-C4-C5-C6 155°; C4-C5-C6-O7 -68°; C5-C6-O7-H26 169°; C4-C5-N8-N9 165° | 0.0 |
| 2 | C1-O2-C3-C4 111°; C3-C4-C5-C6 172°; C4-C5-C6-O7 -164°; C5-C6-O7-H26 70°; C4-C5-N8-N9 174°; O2 on C3 equatorial; C5 on C4 equatorial; C14 on C13 equatorial; hydrogen bond N9-H···O7 2.14 Å | 1.3 |
| 3 | C1-O2-C3-C4 82°; C3-C4-C5-C6 -180°; C4-C5-C6-O7 -171°; C5-C6-O7-H26 72°; C4-C5-N8-N9 98° | 4.4 |
| 4 | C1-O2-C3-C4 109°; C3-C4-C5-C6 166°; C4-C5-C6-O7 -171°; C5-C6-O7-H26 -176°; C4-C5-N8-N9 154°; O2 on C3 equatorial; C5 on C4 equatorial; C14 on C13 equatorial | 7.9 |
| 5 | C1-O2-C3-C4 -58°; C3-C4-C5-C6 157°; C4-C5-C6-O7 -67°; C5-C6-O7-H26 171°; C4-C5-N8-N9 164° | 11.3 |

CC(=O)Nc1cccnc1[Si](C)(C)C:

| conformer | shape | ΔE (kJ/mol) |
| --- | --- | --- |
| 1 | C1-C2-N4-C5 179°; C2-N4-C5-C6 -9°; N9-C10-Si11-C12 -1° | 0.0 |
| 2 | C1-C2-N4-C5 -171°; C2-N4-C5-C6 118°; N9-C10-Si11-C12 -74° | 6.5 |
| 3 | C1-C2-N4-C5 6°; C2-N4-C5-C6 -75°; N9-C10-Si11-C12 -121° | 7.5 |
| 4 | C1-C2-N4-C5 -3°; C2-N4-C5-C6 94°; N9-C10-Si11-C12 -61° | 11.6 |

C=C[C@H]1CC[C@@H](c2ccc(C)cc2)C1=O:

| conformer | shape | ΔE (kJ/mol) |
| --- | --- | --- |
| 1 | C1-C2-C3-C4 2°; C5-C6-C7-C8 -113° | 0.0 |
| 2 | C1-C2-C3-C4 12°; C5-C6-C7-C8 6° | 0.8 |
| 3 | C1-C2-C3-C4 122°; C5-C6-C7-C8 -176° | 2.4 |
| 4 | C1-C2-C3-C4 -123°; C5-C6-C7-C8 -177° | 3.3 |
| 5 | C1-C2-C3-C4 128°; C5-C6-C7-C8 -71° | 4.9 |